# Computed geometry (isolated molecules, Å, at the energy minimum)

## COC(=O)NCNC(C)=O, C5H10N2O3

Rotational constants (GHz): 2.556, 0.676, 0.659

20
COC(=O)NCNC(C)=O
C 0.3478 -3.1542 0.5316
C -0.4114 2.4285 -2.5778
H 0.6430 0.4150 2.4943
C -0.3300 1.5227 -0.4358
O -1.5278 1.3398 -0.4595
N -0.3429 -0.9476 1.2985
H 1.4595 1.1376 0.4309
N 0.4756 1.2282 0.6195
C 0.7024 -1.7836 1.0456
O 1.8548 -1.4426 1.2540
H -1.0061 0.8650 2.0069
H 0.2883 2.8520 -3.2887
H -0.7029 -3.2507 0.2688
H -1.2424 -1.1542 0.9026
H -0.9021 1.5545 -2.9977
H 0.9658 -3.3711 -0.3355
O 0.3765 2.0627 -1.4428
H 0.5884 -3.8825 1.3035
C -0.0729 0.4196 1.6795
H -1.1636 3.1608 -2.2979

## NC(=O)c1cccc2cc([N+](=O)[O-])[nH]c12, C9H7N3O3

Rotational constants (GHz): 1.059, 0.447, 0.315

22
NC(=O)c1cccc2cc([N+](=O)[O-])[nH]c12
H -0.9852 -1.7172 3.1330
H -2.0668 0.3430 2.4042
N 0.7370 0.4228 -1.2596
C 0.7899 -1.1934 0.3070
O -1.0351 2.4321 -0.8377
H -3.1644 2.9923 0.2371
C 0.1506 0.0019 -0.1049
C -0.9091 0.5745 0.6160
H 0.8444 -2.7354 1.8214
H 0.5037 1.2763 -1.7430
H -3.2307 1.6015 1.2450
H 2.4919 -2.3052 -0.6887
C 1.7196 -0.4708 -1.5720
C 0.3689 -1.8249 1.4853
C -1.5404 1.8108 0.0873
C 1.8007 -1.4831 -0.6580
O 2.2634 0.7313 -3.4157
O 3.3792 -1.0914 -2.9907
C -1.2853 -0.0735 1.7835
N -2.6890 2.2277 0.6817
C -0.6568 -1.2548 2.2138
N 2.5135 -0.2646 -2.7450